Effects of one substituent, calculated (gas phase, 298.15 K, from a machine-learned potential, ±2 kJ/mol):

Bond dissociation enthalpy:

| substituent | molecule | product | bond dissociation enthalpy (kJ/mol) |
| --- | --- | --- | --- |
| trimethylsilyl | C[Si](C)(C)CNC(=O)CBr | C[Si](C)(C)C[N]C(=O)CBr + [H] | 427 |
| silyl | O=C(CBr)NC[SiH3] | O=C(CBr)[N]C[SiH3] + [H] | 435 |
| methylthio | CSCNC(=O)CBr | CSC[N]C(=O)CBr + [H] | 454 |
| H | CNC(=O)CBr | C[N]C(=O)CBr + [H] | 456 |
| tert-butyl | CC(C)(C)CNC(=O)CBr | CC(C)(C)C[N]C(=O)CBr + [H] | 456 |
| methyl | CCNC(=O)CBr | CC[N]C(=O)CBr + [H] | 456 |
| dimethylamino | CN(C)CNC(=O)CBr | CN(C)C[N]C(=O)CBr + [H] | 456 |
| isopropyl | CC(C)CNC(=O)CBr | CC(C)C[N]C(=O)CBr + [H] | 457 |
| mercapto | O=C(CBr)NCS | O=C(CBr)[N]CS + [H] | 457 |
| vinyl | C=CCNC(=O)CBr | C=CC[N]C(=O)CBr + [H] | 458 |
| hydroxymethyl | O=C(CBr)NCCO | O=C(CBr)[N]CCO + [H] | 458 |
| cyclopropyl | O=C(CBr)NCC1CC1 | O=C(CBr)[N]CC1CC1 + [H] | 458 |
| phenyl | O=C(CBr)NCc1ccccc1 | O=C(CBr)[N]Cc1ccccc1 + [H] | 458 |
| isopropenyl | C=C(C)CNC(=O)CBr | C=C(C)C[N]C(=O)CBr + [H] | 459 |
| aminomethyl | NCCNC(=O)CBr | NCC[N]C(=O)CBr + [H] | 459 |
| ethyl | CCCNC(=O)CBr | CCC[N]C(=O)CBr + [H] | 459 |
| amino | NCNC(=O)CBr | NC[N]C(=O)CBr + [H] | 461 |
| ethynyl | C#CCNC(=O)CBr | C#CC[N]C(=O)CBr + [H] | 461 |
| cyano | N#CCNC(=O)CBr | N#CC[N]C(=O)CBr + [H] | 461 |
| methoxy | COCNC(=O)CBr | COC[N]C(=O)CBr + [H] | 462 |
| hydroxy | O=C(CBr)NCO | O=C(CBr)[N]CO + [H] | 462 |
| benzyl | O=C(CBr)NCCc1ccccc1 | O=C(CBr)[N]CCc1ccccc1 + [H] | 462 |
| trifluoromethyl | O=C(CBr)NCC(F)(F)F | O=C(CBr)[N]CC(F)(F)F + [H] | 463 |
| carbamoyl | NC(=O)CNC(=O)CBr | NC(=O)C[N]C(=O)CBr + [H] | 463 |
| fluoro | O=C(CBr)NCF | O=C(CBr)[N]CF + [H] | 464 |
| bromo | O=C(CBr)NCBr | O=C(CBr)[N]CBr + [H] | 466 |
| acetyl | CC(=O)CNC(=O)CBr | CC(=O)C[N]C(=O)CBr + [H] | 466 |
| methoxycarbonyl | COC(=O)CNC(=O)CBr | COC(=O)C[N]C(=O)CBr + [H] | 467 |
| chloro | O=C(CBr)NCCl | O=C(CBr)[N]CCl + [H] | 467 |
| acetamido | CC(=O)NCNC(=O)CBr | CC(=O)NC[N]C(=O)CBr + [H] | 467 |
| formyl | O=CCNC(=O)CBr | O=CC[N]C(=O)CBr + [H] | 467 |
| carboxy | O=C(O)CNC(=O)CBr | O=C(O)C[N]C(=O)CBr + [H] | 468 |
| nitro | O=C(CBr)NC[N+](=O)[O-] | O=C(CBr)[N]C[N+](=O)[O-] + [H] | 470 |
| acetoxy | CC(=O)OCNC(=O)CBr | CC(=O)OC[N]C(=O)CBr + [H] | 470 |
| methylsulfonyl | CS(=O)(=O)CNC(=O)CBr | CS(=O)(=O)C[N]C(=O)CBr + [H] | 471 |

Deprotonation enthalpy:

| substituent | molecule | product | deprotonation enthalpy (kJ/mol) |
| --- | --- | --- | --- |
| carboxy | O=C(O)CNC(=O)CF | O=C(O)CNC(=O)[CH-]F | 1472 |
| methylsulfonyl | CS(=O)(=O)CNC(=O)CF | CS(=O)(=O)CNC(=O)[CH-]F | 1500 |
| nitro | O=C(CF)NC[N+](=O)[O-] | O=C([CH-]F)NC[N+](=O)[O-] | 1512 |
| carbamoyl | NC(=O)CNC(=O)CF | NC(=O)CNC(=O)[CH-]F | 1517 |
| chloro | O=C(CF)NCCl | O=C([CH-]F)NCCl | 1523 |
| cyano | N#CCNC(=O)CF | N#CCNC(=O)[CH-]F | 1525 |
| hydroxymethyl | O=C(CF)NCCO | O=C([CH-]F)NCCO | 1529 |
| acetamido | CC(=O)NCNC(=O)CF | CC(=O)NCNC(=O)[CH-]F | 1533 |
| trifluoromethyl | O=C(CF)NCC(F)(F)F | O=C([CH-]F)NCC(F)(F)F | 1537 |
| hydroxy | O=C(CF)NCO | O=C([CH-]F)NCO | 1538 |
| fluoro | O=C(CF)NCF | O=C([CH-]F)NCF | 1539 |
| mercapto | O=C(CF)NCS | O=C([CH-]F)NCS | 1540 |
| formyl | O=CCNC(=O)CF | O=CCNC(=O)[CH-]F | 1542 |
| acetoxy | CC(=O)OCNC(=O)CF | CC(=O)OCNC(=O)[CH-]F | 1544 |
| acetyl | CC(=O)CNC(=O)CF | CC(=O)CNC(=O)[CH-]F | 1545 |
| methylthio | CSCNC(=O)CF | CSCNC(=O)[CH-]F | 1546 |
| methoxy | COCNC(=O)CF | COCNC(=O)[CH-]F | 1552 |
| benzyl | O=C(CF)NCCc1ccccc1 | O=C([CH-]F)NCCc1ccccc1 | 1557 |
| phenyl | O=C(CF)NCc1ccccc1 | O=C([CH-]F)NCc1ccccc1 | 1557 |
| ethynyl | C#CCNC(=O)CF | C#CCNC(=O)[CH-]F | 1558 |
| amino | NCNC(=O)CF | NCNC(=O)[CH-]F | 1560 |
| methoxycarbonyl | COC(=O)CNC(=O)CF | COC(=O)CNC(=O)[CH-]F | 1561 |
| aminomethyl | NCCNC(=O)CF | NCCNC(=O)[CH-]F | 1563 |
| dimethylamino | CN(C)CNC(=O)CF | CN(C)CNC(=O)[CH-]F | 1566 |
| vinyl | C=CCNC(=O)CF | C=CCNC(=O)[CH-]F | 1567 |
| propynyl | CC#CCNC(=O)CF | CC#CCNC(=O)[CH-]F | 1567 |
| trimethylsilyl | C[Si](C)(C)CNC(=O)CF | C[Si](C)(C)CNC(=O)[CH-]F | 1570 |
| cyclopropyl | O=C(CF)NCC1CC1 | O=C([CH-]F)NCC1CC1 | 1573 |
| tert-butyl | CC(C)(C)CNC(=O)CF | CC(C)(C)CNC(=O)[CH-]F | 1573 |
| isopropyl | CC(C)CNC(=O)CF | CC(C)CNC(=O)[CH-]F | 1573 |
| ethyl | CCCNC(=O)CF | CCCNC(=O)[CH-]F | 1576 |
| methyl | CCNC(=O)CF | CCNC(=O)[CH-]F | 1578 |
| H | CNC(=O)CF | CNC(=O)[CH-]F | 1581 |

Hydration of the carbonyl group with O:

| substituent | molecule | product | reaction enthalpy (kJ/mol) |
| --- | --- | --- | --- |
| dimethoxyphosphoryloxy | C#CCC(=O)COP(=O)(OC)OC | C#CCC(O)(O)COP(=O)(OC)OC | -45 |
| nitro | C#CCC(=O)C[N+](=O)[O-] | C#CCC(O)(O)C[N+](=O)[O-] | -45 |
| methylsulfonyl | C#CCC(=O)CS(C)(=O)=O | C#CCC(O)(O)CS(C)(=O)=O | -43 |
| mercapto | C#CCC(=O)CS | C#CCC(O)(O)CS | -41 |
| amino | C#CCC(=O)CN | C#CCC(O)(O)CN | -41 |
| methoxycarbonyl | C#CCC(=O)CC(=O)OC | C#CCC(O)(O)CC(=O)OC | -40 |
| carboxy | C#CCC(=O)CC(=O)O | C#CCC(O)(O)CC(=O)O | -40 |
| carbamoyl | C#CCC(=O)CC(N)=O | C#CCC(O)(O)CC(N)=O | -40 |
| dimethylamino | C#CCC(=O)CN(C)C | C#CCC(O)(O)CN(C)C | -40 |
| fluoro | C#CCC(=O)CF | C#CCC(O)(O)CF | -40 |
| chloro | C#CCC(=O)CCl | C#CCC(O)(O)CCl | -40 |
| cyano | C#CCC(=O)CC#N | C#CCC(O)(O)CC#N | -39 |
| methoxy | C#CCC(=O)COC | C#CCC(O)(O)COC | -39 |
| aminomethyl | C#CCC(=O)CCN | C#CCC(O)(O)CCN | -38 |
| acetamido | C#CCC(=O)CNC(C)=O | C#CCC(O)(O)CNC(C)=O | -38 |
| bromo | C#CCC(=O)CBr | C#CCC(O)(O)CBr | -38 |
| vinyl | C#CCC(=O)CC=C | C#CCC(O)(O)CC=C | -37 |
| acetoxy | C#CCC(=O)COC(C)=O | C#CCC(O)(O)COC(C)=O | -37 |
| ethynyl | C#CCC(=O)CC#C | C#CCC(O)(O)CC#C | -37 |
| methylthio | C#CCC(=O)CSC | C#CCC(O)(O)CSC | -36 |
| nitrooxy | C#CCC(=O)CO[N+](=O)[O-] | C#CCC(O)(O)CO[N+](=O)[O-] | -36 |
| cyclopropyl | C#CCC(=O)CC1CC1 | C#CCC(O)(O)CC1CC1 | -34 |
| hydroxy | C#CCC(=O)CO | C#CCC(O)(O)CO | -33 |
| trifluoromethyl | C#CCC(=O)CC(F)(F)F | C#CCC(O)(O)CC(F)(F)F | -33 |
| nitroamino | C#CCC(=O)CN[N+](=O)[O-] | C#CCC(O)(O)CN[N+](=O)[O-] | -32 |
| H | C#CCC(C)=O | C#CCC(C)(O)O | -30 |
| phenyl | C#CCC(=O)Cc1ccccc1 | C#CCC(O)(O)Cc1ccccc1 | -30 |
| hydroxymethyl | C#CCC(=O)CCO | C#CCC(O)(O)CCO | -30 |
| benzyl | C#CCC(=O)CCc1ccccc1 | C#CCC(O)(O)CCc1ccccc1 | -30 |
| methyl | C#CCC(=O)CC | C#CCC(O)(O)CC | -28 |
| ethyl | C#CCC(=O)CCC | C#CCC(O)(O)CCC | -27 |
| isopropyl | C#CCC(=O)CC(C)C | C#CCC(O)(O)CC(C)C | -21 |
| tert-butyl | C#CCC(=O)CC(C)(C)C | C#CCC(O)(O)CC(C)(C)C | -16 |